# Computed deprotonation enthalpies (gas phase, 298.15 K, from a machine-learned potential, ±2 kJ/mol)

## CN(C)c1cccc(C(=O)CC2CC2)c1

| ion formed | atom | deprotonation enthalpy (kJ/mol) |
| --- | --- | --- |
| CN(C)c1cccc(C(=O)[CH-]C2CC2)c1 | C | 1505.3 |

## CN(C)c1cccc(C(=O)CC=O)c1

| ion formed | atom | deprotonation enthalpy (kJ/mol) |
| --- | --- | --- |
| CN(C)c1cccc(C(=O)[CH-]C=O)c1 | C | 1405.7 |

## CN(C)c1cccc(C(=O)CCN)c1

| ion formed | atom | deprotonation enthalpy (kJ/mol) |
| --- | --- | --- |
| CN(C)c1cccc(C(=O)[CH-]CN)c1 | C | 1497.4 |
| CN(C)c1cccc(C(=O)CC[NH-])c1 | N | 1601.3 |

## CN(C)c1cccc(C(=O)CCO)c1

| ion formed | atom | deprotonation enthalpy (kJ/mol) |
| --- | --- | --- |
| CN(C)c1cccc(C(=O)[CH-]CO)c1 | C | 1483.2 |
| CN(C)c1cccc(C(=O)CC[O-])c1 | O | 1518.4 |